Torsional profiles of COC(=O)C=C=O, computed (gas phase, the rest relaxed at each angle, atoms numbered as in the SMILES, hydrogens last, from a machine-learned potential, ±0.1 kcal/mol)

{"o2_c3_c5_c6_angle_degrees": -120, "relative_energy_kcal_per_mol": 6.3}
{"o2_c3_c5_c6_angle_degrees": -60, "relative_energy_kcal_per_mol": 5.8}
{"o2_c3_c5_c6_angle_degrees": 0, "relative_energy_kcal_per_mol": 0.0}
{"o2_c3_c5_c6_angle_degrees": 60, "relative_energy_kcal_per_mol": 5.8}
{"o2_c3_c5_c6_angle_degrees": 120, "relative_energy_kcal_per_mol": 6.3}
{"o2_c3_c5_c6_angle_degrees": 180, "relative_energy_kcal_per_mol": 0.4}